Tautomers, computed (gas phase, 298.15 K, from a machine-learned potential, ±1.5 kJ/mol):

tautomer A: tautomer B | ΔH (A to B) (kJ/mol) | ΔG (A to B) (kJ/mol) | B at equilibrium (%)
C=CCNC=CC=O: C=CCN=CCC=O | 39 | 34 | <1
C=CCN=CC=CO: C=CCN=CCC=O | 20 | 14 | <1
COCC(O)=CBr: COCC(=O)CBr | -29 | -30 | >99
COC=C(O)CBr: COCC(=O)CBr | -23 | -23 | >99